Computed conformers (gas phase, atoms numbered as in the SMILES, hydrogens last, machine-learned potential, ±0.1 kcal/mol)

**C#CCCSCCC(C)=O**

conformer: shape | energy above the lowest (kcal/mol)
1: C2-C3-C4-S5 178°; C3-C4-S5-C6 -77°; C4-S5-C6-C7 141°; S5-C6-C7-C8 -74°; C6-C7-C8-C9 152° | 0.00
2: C2-C3-C4-S5 179°; C3-C4-S5-C6 72°; C4-S5-C6-C7 174°; S5-C6-C7-C8 180°; C6-C7-C8-C9 -179° | 0.23
3: C2-C3-C4-S5 179°; C3-C4-S5-C6 -76°; C4-S5-C6-C7 -75°; S5-C6-C7-C8 180°; C6-C7-C8-C9 176° | 0.36
4: C2-C3-C4-S5 -62°; C3-C4-S5-C6 -62°; C4-S5-C6-C7 -80°; S5-C6-C7-C8 83°; C6-C7-C8-C9 -163° | 0.52
5: C2-C3-C4-S5 -177°; C3-C4-S5-C6 -65°; C4-S5-C6-C7 -52°; S5-C6-C7-C8 -51°; C6-C7-C8-C9 -55° | 0.58

**CC(C)C[C@@](O)(C#N)CCl**

1: C1-C2-C4-C5 64°; C2-C4-C5-O6 -74°; C4-C5-O6-H20 -171°; C4-C5-C9-Cl10 174° | 0.00
2: C1-C2-C4-C5 61°; C2-C4-C5-O6 167°; C4-C5-O6-H20 -176°; C4-C5-C9-Cl10 172° | 0.70
3: C1-C2-C4-C5 -60°; C2-C4-C5-O6 -153°; C4-C5-O6-H20 -172°; C4-C5-C9-Cl10 175° | 0.98
4: C1-C2-C4-C5 62°; C2-C4-C5-O6 169°; C4-C5-O6-H20 -67°; C4-C5-C9-Cl10 61° | 1.56
5: C1-C2-C4-C5 62°; C2-C4-C5-O6 168°; C4-C5-O6-H20 173°; C4-C5-C9-Cl10 57° | 2.36

**CC(=O)N[C@@H]1C[C@@H](Oc2coc(CO)c2)[C@H]1NN**

1: C1-C2-N4-C5 175°; C2-N4-C5-C6 172°; C6-C7-O8-C9 -74°; C7-O8-C9-C10 0°; O11-C12-C13-O14 -68° | 0.00
2: C1-C2-N4-C5 -175°; C2-N4-C5-C6 -74°; C6-C7-O8-C9 -172°; C7-O8-C9-C10 -2°; O11-C12-C13-O14 -66° | 2.13
3: C1-C2-N4-C5 -178°; C2-N4-C5-C6 -163°; C6-C7-O8-C9 -178°; C7-O8-C9-C10 5°; O11-C12-C13-O14 67°; hydrogen bond N18-H···O3 2.07 Å | 2.41
4: C1-C2-N4-C5 173°; C2-N4-C5-C6 167°; C6-C7-O8-C9 -74°; C7-O8-C9-C10 0°; O11-C12-C13-O14 -70° | 3.35
5: C1-C2-N4-C5 179°; C2-N4-C5-C6 55°; C6-C7-O8-C9 -164°; C7-O8-C9-C10 150°; O11-C12-C13-O14 73° | 3.71

**COC[C@@](N)(O)C(C)=O**

1: C1-O2-C3-C4 -83°; O2-C3-C4-N5 -51°; C3-C4-N5-H15 45°; C3-C4-O6-H17 107°; C3-C4-C7-C8 75°; hydrogen bond O6-H···O9 1.95 Å | 0.00
2: C1-O2-C3-C4 -180°; O2-C3-C4-N5 67°; C3-C4-N5-H15 -143°; C3-C4-O6-H17 -110°; C3-C4-C7-C8 -51°; hydrogen bond N5-H···O9 2.17 Å | 0.11
3: C1-O2-C3-C4 -87°; O2-C3-C4-N5 65°; C3-C4-N5-H15 173°; C3-C4-O6-H17 105°; C3-C4-C7-C8 78°; hydrogen bond O6-H···O9 1.96 Å | 0.56
4: C1-O2-C3-C4 -177°; O2-C3-C4-N5 -53°; C3-C4-N5-H15 49°; C3-C4-O6-H17 102°; C3-C4-C7-C8 78°; hydrogen bond O6-H···O9 1.99 Å | 0.64
5: C1-O2-C3-C4 -179°; O2-C3-C4-N5 53°; C3-C4-N5-H15 46°; C3-C4-O6-H17 119°; C3-C4-C7-C8 65°; hydrogen bond O6-H···O9 1.92 Å | 0.65

**CO[C@@H]1CC[C@@H]([C@@](C)(Cl)CCl)[C@](C(N)=O)(S(N)(=O)=O)N1**

1: C1-O2-C3-C4 -171°; C5-C6-C7-C8 -37°; C6-C7-C10-Cl11 58°; C6-C12-C13-N14 -65°; C12-C13-N14-H35 -170°; hydrogen bond N14-H···O19 2.06 Å; hydrogen bond N17-H···O2 1.89 Å; hydrogen bond N20-H···O15 2.01 Å | 0.00
2: C1-O2-C3-C4 -168°; C5-C6-C7-C8 172°; C6-C7-C10-Cl11 -175°; C6-C12-C13-N14 157°; C12-C13-N14-H35 14°; O2 on C3 equatorial; C7 on C6 equatorial; C13 on C12 axial; S16 on C12 equatorial | 5.88
3: C1-O2-C3-C4 -70°; C5-C6-C7-C8 98°; C6-C7-C10-Cl11 84°; C6-C12-C13-N14 -26°; C12-C13-N14-H35 -166°; O2 on C3 axial; C7 on C6 axial; C13 on C12 equatorial; S16 on C12 axial; hydrogen bond N17-H···O2 2.05 Å; hydrogen bond N20-H···O15 1.99 Å | 5.88
4: C1-O2-C3-C4 -81°; C5-C6-C7-C8 -25°; C6-C7-C10-Cl11 64°; C6-C12-C13-N14 128°; C12-C13-N14-H35 -24°; hydrogen bond N17-H···O2 2.07 Å | 6.72
5: C1-O2-C3-C4 -169°; C5-C6-C7-C8 168°; C6-C7-C10-Cl11 -176°; C6-C12-C13-N14 160°; C12-C13-N14-H35 169°; O2 on C3 equatorial; C7 on C6 equatorial; C13 on C12 axial; S16 on C12 equatorial | 8.35

**CO[C@@H]1CC[C@@H]([C@](C)(Cl)CCl)[C@](C(N)=O)(S(N)(=O)=O)N1**

1: C1-O2-C3-C4 -69°; C5-C6-C7-C8 91°; C6-C7-C10-Cl11 44°; C6-C12-C13-N14 -36°; C12-C13-N14-H35 -164°; O2 on C3 axial; C7 on C6 axial; C13 on C12 equatorial; S16 on C12 axial; hydrogen bond N17-H···O2 2.05 Å | 0.00
2: C1-O2-C3-C4 -169°; C5-C6-C7-C8 180°; C6-C7-C10-Cl11 -58°; C6-C12-C13-N14 -99°; C12-C13-N14-H35 -180°; O2 on C3 equatorial; C7 on C6 equatorial; C13 on C12 axial; S16 on C12 equatorial; hydrogen bond N14-H···O19 2.11 Å | 1.26
3: C1-O2-C3-C4 -167°; C5-C6-C7-C8 38°; C6-C7-C10-Cl11 171°; C6-C12-C13-N14 153°; C12-C13-N14-H35 169°; O2 on C3 equatorial; C7 on C6 equatorial; C13 on C12 axial; S16 on C12 equatorial | 2.26
4: C1-O2-C3-C4 -166°; C5-C6-C7-C8 -86°; C6-C7-C10-Cl11 179°; C6-C12-C13-N14 -139°; C12-C13-N14-H35 179°; O2 on C3 equatorial; C7 on C6 equatorial; C13 on C12 axial; S16 on C12 equatorial; hydrogen bond N14-H···O18 1.91 Å | 4.32
5: C1-O2-C3-C4 57°; C5-C6-C7-C8 168°; C6-C7-C10-Cl11 175°; C6-C12-C13-N14 0°; C12-C13-N14-H35 179° | 6.86